Isomers (calculated, isolated molecules, 298.15 K, ±1.4 kJ/mol)

**C7H6F2OS**

isomer,ΔH relative to the lowest isomer listed (kJ/mol)
Oc1cccc(C(F)F)c1S,0.0
Oc1cc(C(F)F)ccc1S,3.8
Oc1cccc(C(F)(F)S)c1,7.0
CC(=O)c1csc(C(F)F)c1,20.9

**C14H15N5O4**

isomer,ΔH relative to the lowest isomer listed (kJ/mol)
CC(=O)N[C@H](c1cc(/N=C/c2ccccn2)c(CO)[nH]1)[N+](=O)[O-],0.0
CC(=O)N[C@H](c1cc(/N=C\c2ccccn2)c(CO)[nH]1)[N+](=O)[O-],28.0

**C9H11ClFN3O2**

isomer,ΔH relative to the lowest isomer listed (kJ/mol)
ONCc1cnc2c(n1)[C@H](Cl)C[C@@H](O)[C@H]2F,0.0
ONCc1cnc2c(n1)[C@H](Cl)C[C@@H](O)[C@@H]2F,4.1
ONCc1cnc2c(n1)[C@H](Cl)C[C@H](O)[C@H]2F,5.8
ONCc1cnc2c(n1)[C@H](Cl)C[C@H](O)[C@@H]2F,6.9